Binding of pairs of molecules (computed, isolated molecules, best geometry found, against the relaxed molecules far apart, from a machine-learned potential, ±0.004 eV)

pair,interaction energy (eV)
N#CCCN with COC=O (methyl formate),-0.255
CSSCCO with CC(N)=O (acetamide),-0.334
CC (ethane) with OO (hydrogen peroxide),-0.086
C=C[C@@H]1C[C@@H]1Cl with C (methane),-0.106
COCCCN with c1cc[nH]c1 (pyrrole),-0.338
CCC(C)C with CNC (dimethylamine),-0.117
[SH-] (hydrosulfide) with S=C=S (carbon disulfide),-0.420
O=C1NC[C@@H]1O with Fc1ccccc1 (fluorobenzene),-0.217

19
N#CCCN and COC=O, interaction energy -0.255 eV
N 0.9590 -1.8426 2.2321
C 0.9127 -0.7362 1.8987
C 0.8473 0.6434 1.4211
C 1.7094 0.8513 0.1769
N 1.4622 2.1928 -0.3301
H -0.1897 0.8684 1.1752
H 1.1621 1.3206 2.2128
H 2.7601 0.7634 0.4498
H 1.4851 0.0591 -0.5430
H 2.1606 2.4430 -1.0155
H 0.5659 2.2080 -0.8011
C -1.5517 -1.9209 -0.2684
O -2.3171 -1.3574 -1.3489
C -2.0179 -0.1025 -1.6520
O -1.1789 0.5703 -1.1092
H -0.4941 -1.9195 -0.5141
H -1.7114 -1.3500 0.6414
H -1.9154 -2.9336 -0.1506
H -2.6481 0.2424 -2.4750

23
CSSCCO and CC(N)=O, interaction energy -0.334 eV
C -1.9070 1.6693 -0.1511
S -2.0065 0.9382 1.5011
S -3.3470 -0.5728 1.2500
C -2.3267 -2.0405 0.9367
C -1.3988 -1.9770 -0.2682
O -0.1215 -1.4489 0.0321
H -1.4817 0.9718 -0.8670
H -1.2330 2.5176 -0.0529
H -2.8916 1.9983 -0.4697
H -3.0735 -2.8240 0.7866
H -1.7518 -2.2838 1.8289
H -1.2135 -2.9913 -0.6212
H -1.8792 -1.4223 -1.0793
H -0.1867 -0.5337 0.3456
C 3.3231 1.8255 -0.2124
C 2.1699 0.8543 -0.2055
N 2.4199 -0.3703 -0.7159
O 1.0772 1.1583 0.2556
H 2.9332 2.8320 -0.3235
H 3.8355 1.7621 0.7467
H 4.0397 1.6157 -1.0036
H 3.3311 -0.6115 -1.0515
H 1.6889 -1.0669 -0.6614

12
CC and OO, interaction energy -0.086 eV
C -0.6573 -1.0402 -0.1192
C 0.8610 -1.1492 -0.1147
H -1.1296 -2.0065 0.0498
H -1.0042 -0.3697 0.6682
H -1.0256 -0.6742 -1.0796
H 1.3267 -0.1773 -0.2667
H 1.2073 -1.8166 -0.9020
H 1.2191 -1.5406 0.8358
O -0.2464 2.2448 -0.5344
O 0.3138 2.2068 0.8044
H -0.6921 1.3902 -0.5501
H -0.1726 2.9325 1.2084